**Acidities of COCC1CCC(CN)C1 (computed, gas phase, 298.15 K, ±2 kJ/mol)**

ion formed: atom | deprotonation enthalpy (kJ/mol)
COCC1CCC(C[NH-])C1: N | 1646